Distorted molecules, calculated forces (kJ/mol/Å, ±0.9) and positions (Å). Atoms in the order of the SMILES, hydrogens last

**Cc1ccc(CC(=S)Cc2ccccc2)cc1**

Energy above the relaxed shape: 15.9 kJ/mol

33
forces, positions
C 1.3 -0.8 2.8 -0.298 -3.865 2.988
C 1.8 1.7 -0.5 0.226 -2.794 2.075
C -0.4 0.9 -0.4 -0.041 -1.449 2.319
C 0.7 -2.4 -1.2 0.473 -0.454 1.493
C -3.1 0.8 3.2 1.271 -0.779 0.400
C 2.6 0.2 -2.0 1.822 0.289 -0.515
C 0.5 0.6 -0.5 1.306 0.139 -1.926
S -1.4 0.1 1.3 2.301 -0.086 -3.189
C -0.1 0.1 -0.5 -0.194 0.211 -2.089
C 1.1 4.9 -2.0 -0.745 1.533 -1.606
C -6.9 -3.9 8.0 -1.637 1.594 -0.538
C -159.4 6.1 190.9 -2.127 2.819 -0.094
C -7.1 7.6 7.1 -1.726 3.996 -0.713
C 0.5 -5.7 0.5 -0.836 3.944 -1.782
C 0.0 -1.1 0.1 -0.349 2.720 -2.225
C 0.7 -1.5 -0.3 1.539 -2.125 0.150
C 0.2 -3.6 -0.6 1.023 -3.115 0.975
H -1.3 0.0 -1.6 0.405 -4.056 3.801
H -0.9 0.6 0.3 -1.246 -3.571 3.435
H 0.0 -0.8 -1.0 -0.447 -4.800 2.454
H 0.3 0.2 0.0 -0.659 -1.174 3.165
H -0.5 1.0 0.5 0.250 0.585 1.698
H -0.7 0.2 0.2 2.910 0.258 -0.537
H -0.2 0.2 0.3 1.516 1.270 -0.143
H -0.1 0.2 0.5 -0.438 0.050 -3.137
H -0.3 -0.1 0.4 -0.639 -0.597 -1.505
H 0.3 -0.4 0.2 -1.948 0.678 -0.053
H 171.7 -8.0 -205.0 -2.891 2.854 0.816
H 0.5 -1.2 -0.3 -2.105 4.948 -0.369
H -0.2 1.4 -0.2 -0.522 4.855 -2.270
H 0.2 -0.3 -0.3 0.345 2.682 -3.055
H 0.0 -0.2 -0.3 2.154 -2.397 -0.699
H -0.1 3.2 0.4 1.240 -4.155 0.763

Bond to hydrogen, length, relaxed length, force on H away from its neighbour:
C1–H18 1.092 1.092 -2.0
C1–H19 1.089 1.089 1.1
C1–H20 1.087 1.087 1.2
C3–H21 1.083 1.083 -0.1
C4–H22 1.082 1.082 1.2
C6–H23 1.089 1.089 -0.7
C6–H24 1.093 1.093 0.3
C9–H25 1.088 1.088 -0.5
C9–H26 1.092 1.092 0.4
C11–H27 1.082 1.082 0.3
C12–H28 1.189 1.081 -267.5
C13–H29 1.081 1.081 -1.3
C14–H30 1.080 1.080 1.2
C15–H31 1.083 1.083 0.4
C16–H32 1.083 1.083 0.3
C17–H33 1.083 1.083 -3.2

**Cc1ccc([C@H]2C[C@H]2CC#N)cc1**

Energy above the relaxed shape: 90.8 kJ/mol

26
forces, positions
C -0.1 1.5 -1.6 -2.888 -2.462 -1.236
C -1.8 1.0 2.0 -1.737 -1.718 -0.618
C 2.4 -0.7 -2.0 -0.421 -2.018 -0.958
C -3.1 0.4 1.4 0.644 -1.343 -0.369
C 4.2 -1.3 -7.0 0.420 -0.348 0.580
C -13.8 8.9 -14.0 1.542 0.389 1.228
C -9.2 12.4 -15.2 2.809 0.687 0.474
C 103.3 39.6 186.2 1.869 1.806 0.818
C -204.1 -482.5 -461.1 1.148 2.615 -0.143
C -53.7 120.8 113.0 -0.117 3.128 0.221
N -33.1 -12.3 -14.4 -1.054 3.646 0.657
C -3.3 0.6 2.2 -0.900 -0.048 0.925
C 0.3 1.3 0.6 -1.959 -0.722 0.333
H 0.0 -0.2 -0.5 -2.618 -2.861 -2.212
H 1.5 -0.4 0.3 -3.754 -1.814 -1.359
H -0.6 -1.4 1.3 -3.189 -3.299 -0.607
H -0.1 0.0 0.5 -0.223 -2.785 -1.696
H 0.4 0.3 -0.6 1.658 -1.597 -0.646
H -2.1 4.3 -0.6 1.662 0.191 2.285
H 0.6 2.7 0.6 3.749 0.629 0.998
H -2.9 0.0 -0.3 2.846 0.386 -0.564
H 35.5 -38.0 50.1 2.171 2.474 1.613
H 81.5 209.4 197.6 0.779 1.727 -1.032
H 97.7 134.9 -37.2 1.695 3.214 -0.801
H 0.1 -1.1 -1.3 -1.098 0.732 1.650
H 0.8 -0.3 -0.2 -2.974 -0.462 0.606

Bond to hydrogen, length, relaxed length, force on H away from its neighbour:
C1–H14 1.088 1.088 0.5
C1–H15 1.089 1.089 -1.5
C1–H16 1.089 1.089 2.0
C3–H17 1.083 1.083 -0.4
C4–H18 1.081 1.081 0.5
C6–H19 1.082 1.082 -1.6
C7–H20 1.078 1.078 0.7
C7–H21 1.081 1.081 0.2
C8–H22 1.081 1.081 23.3
C9–H23 1.310 1.091 -299.1
C9–H24 1.044 1.091 152.0
C12–H25 1.083 1.083 -1.7
C13–H26 1.083 1.083 -0.9

**CC(=O)OC/C=C/CC#N**

Energy above the relaxed shape: 166.4 kJ/mol

19
forces, positions
C 15.0 -290.9 -448.9 -0.010 -3.019 -1.640
C -68.8 348.8 604.2 0.425 -2.602 -0.397
O 5.0 57.2 -183.1 0.806 -3.221 0.581
O 132.8 -226.2 -20.6 0.078 -1.175 -0.233
C -297.6 67.6 -195.8 0.485 -0.616 1.043
C 169.9 -409.1 245.5 0.152 0.872 0.976
C -158.5 379.3 -257.7 -0.311 1.445 -0.055
C 110.0 -245.4 -463.3 -0.624 3.007 -0.020
C 214.5 399.5 979.2 -0.249 3.670 1.115
N -148.5 -273.0 -681.2 0.019 4.145 2.240
H -28.3 2.1 30.2 0.593 -2.558 -2.441
H -4.7 41.7 46.3 -1.052 -2.868 -1.901
H -13.0 78.4 11.2 0.174 -4.116 -1.736
H -49.1 0.7 62.6 -0.057 -1.142 1.802
H 280.7 -27.5 32.1 1.469 -0.812 1.214
H -2.9 113.3 88.8 0.387 1.311 1.901
H -7.1 6.8 46.8 -0.468 0.970 -1.024
H -90.6 -39.0 105.3 -0.008 3.430 -0.897
H -59.0 15.8 -1.6 -1.652 3.167 -0.278

Bond to hydrogen, length, relaxed length, force on H away from its neighbour:
C1–H11 1.104 1.087 -36.5
C1–H12 1.085 1.088 -0.8
C1–H13 1.116 1.084 -80.1
C5–H14 1.071 1.091 68.9
C5–H15 1.018 1.091 282.1
C6–H16 1.051 1.084 124.9
C7–H17 1.091 1.081 -43.5
C8–H18 1.152 1.090 -142.9
C8–H19 1.072 1.091 59.3